## Reaction thermochemistry (calculated, isolated molecules, 298.15 K, ±2 kJ/mol)

reaction: type; heat of reaction (kJ/mol); Gibbs energy of reaction (kJ/mol)
- NC=CC(Cl)CC=CCl ⇌ NC=CC=CC=CCl + Cl: reverse of the addition of hydrogen chloride to the C=C bond; 23.5; -20.9
- NC=CC(Br)CC=CCl ⇌ NC=CC=CC=CCl + Br: reverse of the addition of hydrogen bromide to the C=C bond; 34.2; -10.9
- NC=CC(Br)C(Br)C=CCl ⇌ NC=CC=CC=CCl + BrBr: reverse of the addition of bromine to the C=C bond; 80.4; 30.5
- NC=CC1C=CC(Cl)CC1 ⇌ NC=CC=CC=CCl + C=C: reverse of the Diels-Alder reaction with ethylene; 143.3; 82.6